A relaxed molecule, calculated positions (Å). Atoms in no particular order

atom	x (Å)	y (Å)	z (Å)
H1	0.887	-1.847	0.910
H2	2.526	2.928	-1.166
S3	1.265	2.001	0.588
C4	-0.191	1.046	0.273
O5	-2.750	0.230	-0.536
H6	-0.966	1.570	-0.282
C7	1.630	2.311	-1.147
H8	1.810	1.359	-1.640
H9	0.796	2.841	-1.601
H10	-1.016	-1.721	-1.538
O11	2.343	1.130	1.107
S12	-2.105	-0.766	0.348
C13	0.394	-1.111	1.546
C14	-1.593	-2.129	-0.710
H15	-2.506	-2.593	-1.072
H16	-1.012	-2.846	-0.135
H17	1.167	-0.568	2.078
C18	-0.443	-0.182	0.723
H19	-0.237	-1.649	2.255

Bonds of each atom but hydrogen, with their lengths:
S3: C4 1.770, C7 1.800, O11 1.480
C4: S3 1.770, H6 1.088, C18 1.332
O5: S12 1.480
C7: H2 1.088, S3 1.800, H8 1.087, H9 1.087
O11: S3 1.480
S12: O5 1.480, C14 1.800, C18 1.801
C13: H1 1.091, H17 1.084, C18 1.497, H19 1.091
C14: H10 1.089, S12 1.800, H15 1.086, H16 1.087
C18: C4 1.332, S12 1.801, C13 1.497

Double bonds: S3=O11, C4=C18, O5=S12

SMILES: C/C(=C\[S@](C)=O)[S@](C)=O

Atoms in the order of the SMILES: C13, C18, C4, S3, C7, O11, S12, C14, O5